Computed electron affinities of radicals (gas phase, 298.15 K, ±2 kJ/mol)

{"radical": "O=[N+]([O-])c1ccc([S])o1", "anion": "O=[N+]([O-])c1ccc([S-])o1", "electron_affinity_kj_per_mol": 304.7}